Conformers, computed (isolated molecules, atoms numbered as in the SMILES, hydrogens last, ±0.1 kcal/mol)

O=C[C@H](COC(F)(F)F)c1ccncc1:

conformer: shape | relative energy (kcal/mol)
1: O1-C2-C3-C4 3°; C2-C3-C4-O5 173°; C3-C4-O5-C6 174°; C4-O5-C6-F7 178°; C2-C3-C10-C11 51° | 0.00
2: O1-C2-C3-C4 22°; C2-C3-C4-O5 70°; C3-C4-O5-C6 -173°; C4-O5-C6-F7 -59°; C2-C3-C10-C11 54° | 0.29
3: O1-C2-C3-C4 3°; C2-C3-C4-O5 180°; C3-C4-O5-C6 -98°; C4-O5-C6-F7 57°; C2-C3-C10-C11 -126° | 0.62
4: O1-C2-C3-C4 -22°; C2-C3-C4-O5 -68°; C3-C4-O5-C6 180°; C4-O5-C6-F7 -179°; C2-C3-C10-C11 -131° | 0.99
5: O1-C2-C3-C4 -135°; C2-C3-C4-O5 64°; C3-C4-O5-C6 -177°; C4-O5-C6-F7 61°; C2-C3-C10-C11 -92° | 1.77

O=C[C@H](COc1ccccc1)Oc1ccccc1:

1: O1-C2-C3-C4 -79°; C2-C3-C4-O5 -53°; C3-C4-O5-C6 -178°; C4-O5-C6-C7 178°; C2-C3-O12-C13 -69° | 0.00
2: O1-C2-C3-C4 -65°; C2-C3-C4-O5 168°; C3-C4-O5-C6 177°; C4-O5-C6-C7 -177°; C2-C3-O12-C13 -74° | 0.54
3: O1-C2-C3-C4 -65°; C2-C3-C4-O5 169°; C3-C4-O5-C6 -76°; C4-O5-C6-C7 -6°; C2-C3-O12-C13 -76° | 0.62
4: O1-C2-C3-C4 -67°; C2-C3-C4-O5 165°; C3-C4-O5-C6 -77°; C4-O5-C6-C7 -3°; C2-C3-O12-C13 -73° | 0.62
5: O1-C2-C3-C4 -115°; C2-C3-C4-O5 60°; C3-C4-O5-C6 179°; C4-O5-C6-C7 -180°; C2-C3-O12-C13 -77° | 0.93

O=C[C@H](COc1ccccc1)c1ccccc1:

1: O1-C2-C3-C4 3°; C2-C3-C4-O5 172°; C3-C4-O5-C6 176°; C4-O5-C6-C7 2°; C2-C3-C12-C13 49° | 0.00
2: O1-C2-C3-C4 23°; C2-C3-C4-O5 70°; C3-C4-O5-C6 -177°; C4-O5-C6-C7 179°; C2-C3-C12-C13 -128° | 0.21
3: O1-C2-C3-C4 -1°; C2-C3-C4-O5 179°; C3-C4-O5-C6 -72°; C4-O5-C6-C7 -13°; C2-C3-C12-C13 47° | 0.63
4: O1-C2-C3-C4 -131°; C2-C3-C4-O5 58°; C3-C4-O5-C6 -178°; C4-O5-C6-C7 178°; C2-C3-C12-C13 68° | 1.19
5: O1-C2-C3-C4 -28°; C2-C3-C4-O5 -66°; C3-C4-O5-C6 178°; C4-O5-C6-C7 -178°; C2-C3-C12-C13 -131° | 1.24

O=C[C@H](COc1ccccc1)c1ccco1:

1: O1-C2-C3-C4 -5°; C2-C3-C4-O5 173°; C3-C4-O5-C6 179°; C4-O5-C6-C7 -180°; C2-C3-C12-C13 -115° | 0.00
2: O1-C2-C3-C4 -9°; C2-C3-C4-O5 177°; C3-C4-O5-C6 -74°; C4-O5-C6-C7 172°; C2-C3-C12-C13 -117° | 0.68
3: O1-C2-C3-C4 -132°; C2-C3-C4-O5 58°; C3-C4-O5-C6 -178°; C4-O5-C6-C7 -1°; C2-C3-C12-C13 -108° | 0.70
4: O1-C2-C3-C4 19°; C2-C3-C4-O5 74°; C3-C4-O5-C6 76°; C4-O5-C6-C7 -176°; C2-C3-C12-C13 31° | 0.96
5: O1-C2-C3-C4 -27°; C2-C3-C4-O5 -67°; C3-C4-O5-C6 -177°; C4-O5-C6-C7 177°; C2-C3-C12-C13 64° | 1.12

O=C[C@H](CS)C(F)F:

1: O1-C2-C3-C4 14°; C2-C3-C4-S5 68°; C3-C4-S5-H13 -73°; C2-C3-C6-F7 -173° | 0.00
2: O1-C2-C3-C4 -168°; C2-C3-C4-S5 61°; C3-C4-S5-H13 64°; C2-C3-C6-F7 67° | 0.56
3: O1-C2-C3-C4 -14°; C2-C3-C4-S5 171°; C3-C4-S5-H13 81°; C2-C3-C6-F7 -58° | 0.58
4: O1-C2-C3-C4 -11°; C2-C3-C4-S5 166°; C3-C4-S5-H13 173°; C2-C3-C6-F7 -62° | 1.17
5: O1-C2-C3-C4 -178°; C2-C3-C4-S5 71°; C3-C4-S5-H13 -167°; C2-C3-C6-F7 69° | 1.50

O=C[C@H](CS)OC(F)(F)F:

1: O1-C2-C3-C4 -62°; C2-C3-C4-S5 172°; C3-C4-S5-H15 64°; C2-C3-O6-C7 -92°; C3-O6-C7-F8 174° | 0.00
2: O1-C2-C3-C4 -9°; C2-C3-C4-S5 76°; C3-C4-S5-H15 -72°; C2-C3-O6-C7 -132°; C3-O6-C7-F8 64° | 0.30
3: O1-C2-C3-C4 -36°; C2-C3-C4-S5 -60°; C3-C4-S5-H15 79°; C2-C3-O6-C7 -136°; C3-O6-C7-F8 -178° | 0.88
4: O1-C2-C3-C4 111°; C2-C3-C4-S5 170°; C3-C4-S5-H15 61°; C2-C3-O6-C7 -93°; C3-O6-C7-F8 50° | 1.80